**Vibrations of C=C/C=C\C=C\CC, C8H12 (calculated, isolated molecules, harmonic)**

Frequencies (harmonic, cm-1): 45, 103, 116, 132, 178, 218, 282, 328, 380, 458, 465, 659, 672, 787, 809, 862, 919, 921, 928, 964, 1002, 1024, 1027, 1080, 1098, 1144, 1206, 1261, 1276, 1314, 1315, 1351, 1360, 1406, 1413, 1480, 1490, 1506, 1513, 1619, 1676, 1697, 3028, 3039, 3075, 3115, 3122, 3127, 3146, 3148, 3160, 3168, 3180, 3244
Zero-point energy: 461 kJ/mol
Entropy at 298.15 K (vibrations below 60 cm^-1 counted as 60): 398.5 J/(mol K)
Rotational constants (GHz): 6.731, 0.663, 0.628